# Conformers, computed (gas phase, atoms numbered as in the SMILES, hydrogens last, ±0.1 kcal/mol)

## C[C@@H](/C=N\O)c1cnnc(CCO)n1

conformer: shape | relative energy (kcal/mol)
- 1: C1-C2-C3-N4 -161°; C3-N4-O5-H20 -180°; C1-C2-C6-C7 129°; N9-C10-C11-C12 13°; C10-C11-C12-O13 -67°; hydrogen bond O13-H···N9 2.12 Å | 0.00
- 2: C1-C2-C3-N4 -143°; C3-N4-O5-H20 178°; C1-C2-C6-C7 156°; N9-C10-C11-C12 14°; C10-C11-C12-O13 -67°; hydrogen bond O13-H···N9 2.12 Å | 0.21
- 3: C1-C2-C3-N4 -141°; C3-N4-O5-H20 177°; C1-C2-C6-C7 165°; N9-C10-C11-C12 -135°; C10-C11-C12-O13 -71°; hydrogen bond O13-H···N14 2.06 Å | 1.00
- 4: C1-C2-C3-N4 -170°; C3-N4-O5-H20 180°; C1-C2-C6-C7 -106°; N9-C10-C11-C12 145°; C10-C11-C12-O13 71°; hydrogen bond O13-H···N14 2.07 Å | 1.48
- 5: C1-C2-C3-N4 -152°; C3-N4-O5-H20 178°; C1-C2-C6-C7 -140°; N9-C10-C11-C12 -142°; C10-C11-C12-O13 -71°; hydrogen bond O13-H···N14 2.07 Å | 1.87

## C[C@@](C=O)(c1ccccc1)N(C(=O)c1cocn1)c1ccn[nH]1

- 1: C1-C2-C3-O4 27°; C1-C2-C5-C6 180°; C1-C2-N11-C12 80°; C2-N11-C12-O13 2°; N11-C12-C14-C15 162° | 0.00
- 2: C1-C2-C3-O4 -170°; C1-C2-C5-C6 12°; C1-C2-N11-C12 73°; C2-N11-C12-O13 2°; N11-C12-C14-C15 -17° | 3.23
- 3: C1-C2-C3-O4 22°; C1-C2-C5-C6 -11°; C1-C2-N11-C12 -98°; C2-N11-C12-O13 -157°; N11-C12-C14-C15 -154°; hydrogen bond N23-H···O13 1.99 Å | 3.79

## C[C@@H](C=O)[C@H](F)C(F)(F)n1nnc([N+](=O)[O-])n1

- 1: C1-C2-C3-O4 138°; C1-C2-C5-F6 70°; C2-C5-C7-F8 -179°; C5-C7-N10-N11 -89°; N12-C13-N14-O15 169° | 0.00
- 2: C1-C2-C3-O4 140°; C1-C2-C5-F6 70°; C2-C5-C7-F8 -179°; C5-C7-N10-N11 89°; N12-C13-N14-O15 1° | 0.03
- 3: C1-C2-C3-O4 106°; C1-C2-C5-F6 171°; C2-C5-C7-F8 47°; C5-C7-N10-N11 -121°; N12-C13-N14-O15 -176° | 0.19
- 4: C1-C2-C3-O4 103°; C1-C2-C5-F6 172°; C2-C5-C7-F8 179°; C5-C7-N10-N11 113°; N12-C13-N14-O15 -175° | 0.54
- 5: C1-C2-C3-O4 105°; C1-C2-C5-F6 172°; C2-C5-C7-F8 -74°; C5-C7-N10-N11 59°; N12-C13-N14-O15 3° | 0.63